**Reaction energies (calculated, gas phase, 298.15 K, ±2 to 5 kJ/mol)**

reaction	ΔH (kJ/mol)	Gibbs energy of reaction (kJ/mol)
CP(C)C1SC1F + ClCl = CP(C)C1(Cl)SC1F + Cl	-111.4	-108.1
CP(C)C1SC1F + ClCl = CP(C)C1SC1(F)Cl + Cl	-109.0	-106.1
CP(C)C1SC1F + OO = CP(C)C1C(F)S1=O + O	-189.4	-185.3
CP(C)C1c2cc(B(O)O)ccc2CCC1(CN)C(F)(F)F + ClCl = CP(C)C1c2cc(B(O)O)ccc2C(Cl)CC1(CN)C(F)(F)F + Cl	-120.0	-117.5
CP(C)C1c2cc(B(O)O)ccc2CCC1(CN)C(F)(F)F + ClCl = CP(C)C1c2cc(B(O)O)cc(Cl)c2CCC1(CN)C(F)(F)F + Cl	-120.8	-119.4
CP(C)C1c2cc(B(O)O)ccc2CCC1(CN)C(F)(F)F + O[N+](=O)[O-] = CP(C)C1c2c(ccc(B(O)O)c2[N+](=O)[O-])CCC1(CN)C(F)(F)F + O	-106.2	-97.8
CP(C)C1c2cc(B(O)O)ccc2CCC1(CN)C(F)(F)F + ClCl = CP(C)C1c2c(ccc(B(O)O)c2Cl)CCC1(CN)C(F)(F)F + Cl	-101.3	-96.9
CP(C)CC(=O)c1cnncn1 + ClCl = CP(CCl)CC(=O)c1cnncn1 + Cl	-107.7	-105.7
CP(C)CC(=O)c1cnncn1 + O[N+](=O)[O-] = CP(C)CC(=O)c1cnnc([N+](=O)[O-])n1 + O	-89.8	-83.9
CP(C)CC(=O)c1cnncn1 + O = CP(C)CC(O)(O)c1cnncn1	-22.1	25.5
CP(C)CC(=O)c1cnncn1 + C#N = CP(C)CC(O)(C#N)c1cnncn1	-34.9	11.3